## Enthalpies of homolysis (computed, gas phase, 298.15 K, machine-learned potential, ±0.5 kcal/mol)

### CC(=O)OCC(C)(C)C

bond  radicals formed                               enthalpy of homolysis (kcal/mol)
C-C   [CH2]OC(C)=O + tert-butyl radical (C[C](C)C)  87.5
C-C   C[C](C)COC(C)=O + methyl radical ([CH3])      88.2
C-O   CC([O])=O + [CH2]C(C)(C)C                     90.2
C-C   methyl radical ([CH3]) + CC(C)(C)CO[C]=O      94.0
C-H   [CH2]C(=O)OCC(C)(C)C + hydrogen atom ([H])    98.5
C-H   CC(=O)O[CH]C(C)(C)C + hydrogen atom ([H])     98.8
C-O   acetyl radical (C[C]=O) + CC(C)(C)C[O]        99.3
C-H   [CH2]C(C)(C)COC(C)=O + hydrogen atom ([H])    102.7

### CC(=O)OCC(C)C

bond  radicals formed                            enthalpy of homolysis (kcal/mol)
C-C   [CH2]OC(C)=O + isopropyl radical (C[CH]C)  88.2
C-C   C[CH]COC(C)=O + methyl radical ([CH3])     89.2
C-O   CC([O])=O + [CH2]C(C)C                     89.6
C-C   methyl radical ([CH3]) + CC(C)CO[C]=O      93.9
C-H   C[C](C)COC(C)=O + hydrogen atom ([H])      97.5
C-H   CC(=O)O[CH]C(C)C + hydrogen atom ([H])     98.3
C-H   [CH2]C(=O)OCC(C)C + hydrogen atom ([H])    98.5
C-O   acetyl radical (C[C]=O) + CC(C)C[O]        99.7
C-H   [CH2]C(C)COC(C)=O + hydrogen atom ([H])    101.9

### CC(=O)OCC(F)(F)F

bond  radicals formed                             enthalpy of homolysis (kcal/mol)
C-O   CC([O])=O + [CH2]C(F)(F)F                   87.5
C-C   methyl radical ([CH3]) + O=[C]OCC(F)(F)F    96.2
C-C   [CH2]OC(C)=O + F[C](F)F                     96.4
C-H   [CH2]C(=O)OCC(F)(F)F + hydrogen atom ([H])  98.9
C-H   CC(=O)O[CH]C(F)(F)F + hydrogen atom ([H])   99.8
C-O   acetyl radical (C[C]=O) + [O]CC(F)(F)F      99.9
C-F   CC(=O)OC[C](F)F + fluorine atom ([F])       126.9

### CC(=O)OCC(F)F

bond  radicals formed                          enthalpy of homolysis (kcal/mol)
C-O   CC([O])=O + [CH2]C(F)F                   88.5
C-C   [CH2]OC(C)=O + F[CH]F                    92.8
C-C   methyl radical ([CH3]) + O=[C]OCC(F)F    96.2
C-H   [CH2]C(=O)OCC(F)F + hydrogen atom ([H])  98.6
C-H   CC(=O)O[CH]C(F)F + hydrogen atom ([H])   99.6
C-O   acetyl radical (C[C]=O) + [O]CC(F)F      100.2
C-H   CC(=O)OC[C](F)F + hydrogen atom ([H])    102.4
C-F   CC(=O)OC[CH]F + fluorine atom ([F])      119.5

### CC(=O)OCCN

bond  radicals formed                        enthalpy of homolysis (kcal/mol)
C-C   [CH2]OC(C)=O + [CH2]N                  82.8
C-N   [CH2]COC(C)=O + amino radical ([NH2])  87.1
C-H   CC(=O)OC[CH]N + hydrogen atom ([H])    89.7
C-O   CC([O])=O + [CH2]CN                    89.9
C-C   methyl radical ([CH3]) + NCCO[C]=O     94.0
C-H   [CH2]C(=O)OCCN + hydrogen atom ([H])   98.5
C-H   CC(=O)O[CH]CN + hydrogen atom ([H])    99.6
C-O   acetyl radical (C[C]=O) + NCC[O]       99.8
N-H   CC(=O)OCC[NH] + hydrogen atom ([H])    100.7

### CC(=O)OCF

bond  radicals formed                      enthalpy of homolysis (kcal/mol)
C-O   CC([O])=O + [CH2]F                   93.6
C-O   acetyl radical (C[C]=O) + [O]CF      94.7
C-C   methyl radical ([CH3]) + O=[C]OCF    94.8
C-H   [CH2]C(=O)OCF + hydrogen atom ([H])  98.6
C-H   CC(=O)O[CH]F + hydrogen atom ([H])   101.6
C-F   [CH2]OC(C)=O + fluorine atom ([F])   115.0